Enthalpies of isomers of C11H12FNO2S, computed (gas phase, 298.15 K, machine-learned potential, ±0.7 kcal/mol)

isomer: ΔH relative to the lowest isomer listed (kcal/mol)
C=Cc1c([C@](F)(C#N)[C@H](O)OC)csc1C: 47.7
O=C(O[C@H]1N[C@@H](F)CCS1)c1ccccc1: 0.6
CC(=O)NCC(=O)SCc1ccc(F)cc1: 0.0